Conformers (computed, isolated molecules, atoms numbered as in the SMILES, hydrogens last, machine-learned potential, ±0.1 kcal/mol)

CC(C)(C)CC(C)(C)c1ccon1

conformer: shape | relative energy (kcal/mol)
1: C1-C2-C5-C6 -77°; C2-C5-C6-C7 54°; C5-C6-C9-C10 -54° | 0.00
2: C1-C2-C5-C6 -46°; C2-C5-C6-C7 -54°; C5-C6-C9-C10 -136° | 0.55
3: C1-C2-C5-C6 -76°; C2-C5-C6-C7 -75°; C5-C6-C9-C10 66° | 2.31

C#Cc1cnccc1OC

conformer: shape; relative energy (kcal/mol)
1: C7-C8-O9-C10 0°; 0.00
2: C7-C8-O9-C10 113°; 3.48

CP(C)c1ccccc1Cc1ccccc1

conformer: shape | relative energy (kcal/mol)
1: C1-P2-C4-C5 22°; C8-C9-C10-C11 107°; C9-C10-C11-C12 -44° | 0.00
2: C1-P2-C4-C5 -3°; C8-C9-C10-C11 -40°; C9-C10-C11-C12 112° | 1.57
3: C1-P2-C4-C5 103°; C8-C9-C10-C11 62°; C9-C10-C11-C12 72° | 1.82

C#CO[C@@H]1CC[C@@H](C(=O)C(C)(C)NC(=O)c2nn[nH]n2)CCNC1

1: C2-O3-C4-C5 -66°; C6-C7-C8-O9 64°; C7-C8-C10-C11 61°; C8-C10-N13-C14 -180°; C10-N13-C14-O15 0° | 0.00
2: C2-O3-C4-C5 75°; C6-C7-C8-O9 62°; C7-C8-C10-C11 62°; C8-C10-N13-C14 -180°; C10-N13-C14-O15 0° | 0.34
3: C2-O3-C4-C5 68°; C6-C7-C8-O9 74°; C7-C8-C10-C11 57°; C8-C10-N13-C14 179°; C10-N13-C14-O15 1° | 2.16
4: C2-O3-C4-C5 -61°; C6-C7-C8-O9 36°; C7-C8-C10-C11 89°; C8-C10-N13-C14 55°; C10-N13-C14-O15 10° | 2.71
5: C2-O3-C4-C5 82°; C6-C7-C8-O9 20°; C7-C8-C10-C11 124°; C8-C10-N13-C14 75°; C10-N13-C14-O15 -4° | 2.75